**Reaction enthalpies from bond strengths (computed, isolated molecules, 298.15 K, bond dissociation enthalpies in kJ/mol, machine-learned potential, ±2 kJ/mol)**

OCC1CCN(Br)CC1 + OO (hydrogen peroxide) -> OC(O)C1CCN(Br)CC1 + O (water); broken C-H in OCC1CCN(Br)CC1 393.2, O-O in OO (hydrogen peroxide) 209.5; formed C-O in OC(O)C1CCN(Br)CC1 419.3, H-O in O (water) 496.4; ΔH 602.7 - 915.7 = -313.0 kJ/mol